Calculated bonds broken and formed (isolated molecules, 298.15 K, bond dissociation enthalpies in kcal/mol, machine-learned potential, ±0.5 kcal/mol)

C#CCBCF + chloromethane, CCl -> methane, C + C#CC(Cl)BCF
Broken: H-C in C#CCBCF 82.3, C-Cl in chloromethane, CCl 83.6
Formed: H-C in methane, C 104.7, C-Cl in C#CC(Cl)BCF 63.0
ΔH = 165.9 - 167.7 = -1.8 kcal/mol

C=C(C)C=CCC=O + hydrogen fluoride, F -> fluoromethane, CF + C=CC=CCC=O
Broken: C-C in C=C(C)C=CCC=O 93.0, F-H in hydrogen fluoride, F 136.3
Formed: C-F in fluoromethane, CF 110.3, C-H in C=CC=CCC=O 101.7
ΔH = 229.3 - 212.0 = 17.3 kcal/mol

COc1ccc(Br)o1 + methane, C -> dimethyl ether, COC + 2-bromofuran, Brc1ccco1
Broken: O-C in COc1ccc(Br)o1 109.2, C-H in methane, C 104.7
Formed: O-C in dimethyl ether, COC 83.5, C-H in 2-bromofuran, Brc1ccco1 120.5
ΔH = 213.9 - 204.0 = 9.9 kcal/mol

COCC(=O)CCO + hydrogen fluoride, F -> OCCF + COCC=O
Broken: C-C in COCC(=O)CCO 86.4, F-H in hydrogen fluoride, F 136.3
Formed: C-F in OCCF 113.8, C-H in COCC=O 88.8
ΔH = 222.7 - 202.6 = 20.1 kcal/mol

CC(CCCl)C(N)=O + chloromethane, CCl -> acetamide, CC(N)=O + CC(Cl)CCCl
Broken: C-C in CC(CCCl)C(N)=O 87.6, C-Cl in chloromethane, CCl 83.6
Formed: C-C in acetamide, CC(N)=O 87.7, C-Cl in CC(Cl)CCCl 86.1
ΔH = 171.2 - 173.8 = -2.6 kcal/mol